Calculated conformers (isolated molecules, atoms numbered as in the SMILES, hydrogens last, ±0.1 kcal/mol):

CN[C@]1(C(=O)OC)N[C@@H](C(F)(F)F)CC[C@@H]1F

conformer: shape | ΔE (kcal/mol)
1: C1-N2-C3-C4 53°; N2-C3-C4-O5 -89°; C3-C4-O6-C7 -176°; N8-C9-C10-F11 63°; N2 on C3 axial; C4 on C3 equatorial; C10 on C9 equatorial; F17 on C16 equatorial | 0.00
2: C1-N2-C3-C4 66°; N2-C3-C4-O5 17°; C3-C4-O6-C7 -176°; N8-C9-C10-F11 -175°; N2 on C3 axial; C4 on C3 equatorial; C10 on C9 equatorial; F17 on C16 equatorial | 0.42
3: C1-N2-C3-C4 -61°; N2-C3-C4-O5 -42°; C3-C4-O6-C7 177°; N8-C9-C10-F11 -57°; N2 on C3 axial; C4 on C3 equatorial; C10 on C9 equatorial; F17 on C16 equatorial | 1.49
4: C1-N2-C3-C4 -53°; N2-C3-C4-O5 131°; C3-C4-O6-C7 -178°; N8-C9-C10-F11 -56°; N2 on C3 axial; C4 on C3 equatorial; C10 on C9 equatorial; F17 on C16 equatorial | 2.16

CN(COC(=O)OC/C=N/O)c1nc(B(O)O)nc(C(=O)F)n1

1: C1-N2-C3-O4 96°; N2-C3-O4-C5 -82°; C3-O4-C5-O6 -1°; O4-C5-O7-C8 -179°; C5-O7-C8-C9 -78° | 0.00
2: C1-N2-C3-O4 -76°; N2-C3-O4-C5 176°; C3-O4-C5-O6 -2°; O4-C5-O7-C8 -179°; C5-O7-C8-C9 -76° | 0.82
3: C1-N2-C3-O4 -94°; N2-C3-O4-C5 83°; C3-O4-C5-O6 1°; O4-C5-O7-C8 179°; C5-O7-C8-C9 77°; hydrogen bond O17-H···N18 2.23 Å | 0.87
4: C1-N2-C3-O4 -54°; N2-C3-O4-C5 -72°; C3-O4-C5-O6 1°; O4-C5-O7-C8 177°; C5-O7-C8-C9 -85° | 1.37

CC(=O)Nc1ncsc1NS(=O)(=O)c1ncn[nH]1

1: C1-C2-N4-C5 -178°; C2-N4-C5-N6 -147°; S8-C9-N10-S11 -81°; C9-N10-S11-O12 -174°; N10-S11-C14-N15 -62°; hydrogen bond N10-H···O3 1.80 Å | 0.00
2: C1-C2-N4-C5 -180°; C2-N4-C5-N6 151°; S8-C9-N10-S11 85°; C9-N10-S11-O12 -52°; N10-S11-C14-N15 -81°; hydrogen bond N10-H···O3 1.82 Å | 0.62
3: C1-C2-N4-C5 176°; C2-N4-C5-N6 -142°; S8-C9-N10-S11 -73°; C9-N10-S11-O12 -149°; N10-S11-C14-N15 -60°; hydrogen bond N10-H···O3 1.81 Å | 3.33
4: C1-C2-N4-C5 177°; C2-N4-C5-N6 -142°; S8-C9-N10-S11 -82°; C9-N10-S11-O12 -30°; N10-S11-C14-N15 55°; hydrogen bond N10-H···O3 1.87 Å | 3.93